Conformers (computed, gas phase, atoms numbered as in the SMILES, hydrogens last, from a machine-learned potential, ±0.4 kJ/mol)

**CC#C/C=C\C=N\C**

{"conformer": "1", "shape": "C4-C5-C6-N7 -180°", "energy_above_the_lowest_kj_per_mol": 0.00}
{"conformer": "2", "shape": "C4-C5-C6-N7 180°", "energy_above_the_lowest_kj_per_mol": 0.00}
{"conformer": "3", "shape": "C4-C5-C6-N7 -3°", "energy_above_the_lowest_kj_per_mol": 20.31}

**O=C(NCC1CC1)c1cccc(C2CC2)c1**

{"conformer": "1", "shape": "O1-C2-N3-C4 6°; C2-N3-C4-C5 91°; N3-C4-C5-C6 -149°; O1-C2-C8-C9 156°; C11-C12-C13-C14 145°", "energy_above_the_lowest_kj_per_mol": 0.00}
{"conformer": "2", "shape": "O1-C2-N3-C4 5°; C2-N3-C4-C5 -172°; N3-C4-C5-C6 -149°; O1-C2-C8-C9 158°; C11-C12-C13-C14 145°", "energy_above_the_lowest_kj_per_mol": 0.15}
{"conformer": "3", "shape": "O1-C2-N3-C4 5°; C2-N3-C4-C5 -171°; N3-C4-C5-C6 -149°; O1-C2-C8-C9 157°; C11-C12-C13-C14 35°", "energy_above_the_lowest_kj_per_mol": 1.26}
{"conformer": "4", "shape": "O1-C2-N3-C4 -6°; C2-N3-C4-C5 -91°; N3-C4-C5-C6 149°; O1-C2-C8-C9 23°; C11-C12-C13-C14 -33°", "energy_above_the_lowest_kj_per_mol": 1.89}
{"conformer": "5", "shape": "O1-C2-N3-C4 5°; C2-N3-C4-C5 -170°; N3-C4-C5-C6 -149°; O1-C2-C8-C9 -22°; C11-C12-C13-C14 -129°", "energy_above_the_lowest_kj_per_mol": 5.56}

**OC/C=C\CCO**

{"conformer": "1", "shape": "H8-O1-C2-C3 -62°; O1-C2-C3-C4 87°; C3-C4-C5-C6 -99°; C4-C5-C6-O7 59°; C5-C6-O7-H17 -71°; hydrogen bond O1-H···O7 2.05 Å", "energy_above_the_lowest_kj_per_mol": 0.00}
{"conformer": "2", "shape": "H8-O1-C2-C3 -56°; O1-C2-C3-C4 -71°; C3-C4-C5-C6 104°; C4-C5-C6-O7 -59°; C5-C6-O7-H17 -27°; hydrogen bond O7-H···O1 1.99 Å", "energy_above_the_lowest_kj_per_mol": 5.36}
{"conformer": "3", "shape": "H8-O1-C2-C3 56°; O1-C2-C3-C4 -122°; C3-C4-C5-C6 -98°; C4-C5-C6-O7 63°; C5-C6-O7-H17 -58°", "energy_above_the_lowest_kj_per_mol": 7.05}
{"conformer": "4", "shape": "H8-O1-C2-C3 -171°; O1-C2-C3-C4 -127°; C3-C4-C5-C6 -96°; C4-C5-C6-O7 62°; C5-C6-O7-H17 -58°", "energy_above_the_lowest_kj_per_mol": 10.32}
{"conformer": "5", "shape": "H8-O1-C2-C3 56°; O1-C2-C3-C4 -122°; C3-C4-C5-C6 -104°; C4-C5-C6-O7 -174°; C5-C6-O7-H17 -179°", "energy_above_the_lowest_kj_per_mol": 12.85}